# Reaction energies, calculated (gas phase, 298.15 K, machine-learned potential, ±0.6 kcal/mol)

{"reaction": "COC(=O)CNCO + O ⇌ CO + O=C(O)CNCO", "heat_of_reaction_kcal_per_mol": 2.9}
{"reaction": "COC(=O)CNCO + ClCl ⇌ COC(=O)CNC(O)Cl + Cl", "heat_of_reaction_kcal_per_mol": -35.2}
{"reaction": "COC(=O)CNCO + C ⇌ CCNCO + COC=O", "heat_of_reaction_kcal_per_mol": 8.3}
{"reaction": "COC(=O)CNCO + ClCl ⇌ O=C(CNCO)OCCl + Cl", "heat_of_reaction_kcal_per_mol": -27.6}
{"reaction": "COC=CCCO ⇌ C=CC=COC + O", "heat_of_reaction_kcal_per_mol": 5.3}
{"reaction": "COC=CCCO + Cl ⇌ COC(Cl)CCCO", "heat_of_reaction_kcal_per_mol": -15.8}
{"reaction": "COC=CCCO + BrBr ⇌ COC(Br)C(Br)CCO", "heat_of_reaction_kcal_per_mol": -28.2}
{"reaction": "COC=CCCO + Br ⇌ COCC(Br)CCO", "heat_of_reaction_kcal_per_mol": -13.1}
{"reaction": "OB(O)C1C=CCC=C1 + Cl ⇌ OB(O)C1C=CCC(Cl)C1", "heat_of_reaction_kcal_per_mol": -13.7}
{"reaction": "OB(O)C1C=CCC=C1 + Br ⇌ OB(O)C1C=CCCC1Br", "heat_of_reaction_kcal_per_mol": -15.6}
{"reaction": "OB(O)C1C=CCC=C1 + O ⇌ OB(O)C1C=CCCC1O", "heat_of_reaction_kcal_per_mol": -11.3}
{"reaction": "OB(O)C1C=CCC=C1 + ClCl ⇌ OB(O)C1(Cl)C=CCC=C1 + Cl", "heat_of_reaction_kcal_per_mol": -30.5}
{"reaction": "NS(=O)(=O)C1CCS1 + ClCl ⇌ NS(=O)(=O)C1CC(Cl)S1 + Cl", "heat_of_reaction_kcal_per_mol": -29.4}
{"reaction": "NS(=O)(=O)C1CCS1 + OO ⇌ NS(=O)(=O)C1CCS1=O + O", "heat_of_reaction_kcal_per_mol": -51.6}
{"reaction": "NS(=O)(=O)C1CCS1 + ClCl ⇌ NS(=O)(=O)C1SCC1Cl + Cl", "heat_of_reaction_kcal_per_mol": -27.8}
{"reaction": "CP(C)CS(N)(=O)=O + ClCl ⇌ CP(C)C(Cl)S(N)(=O)=O + Cl", "heat_of_reaction_kcal_per_mol": -24.8}
{"reaction": "CP(C)CS(N)(=O)=O + ClCl ⇌ CP(CCl)CS(N)(=O)=O + Cl", "heat_of_reaction_kcal_per_mol": -27.1}
{"reaction": "C#CN1CCC(C)C1 + ClCl ⇌ C#CN1CCC(CCl)C1 + Cl", "heat_of_reaction_kcal_per_mol": -28.2}
{"reaction": "C#CN1CCC(C)C1 + ClCl ⇌ C#CN1CC(C)C(Cl)C1 + Cl", "heat_of_reaction_kcal_per_mol": -30.2}
{"reaction": "C#CN1CCC(C)C1 + [H][H] ⇌ C=CN1CCC(C)C1", "heat_of_reaction_kcal_per_mol": -47.3}